Proton affinities, calculated (isolated molecules, 298.15 K, ±0.6 kcal/mol)

**Oc1cccc(C=CCC2CC2)c1**

| ion formed | atom | proton affinity (kcal/mol) |
| --- | --- | --- |
| [OH2+]c1cccc(C=CCC2CC2)c1 | O | 181.4 |

**Oc1cccc(C=CCCc2ccccc2)c1**

| ion formed | atom | proton affinity (kcal/mol) |
| --- | --- | --- |
| [OH2+]c1cccc(C=CCCc2ccccc2)c1 | O | 192.9 |

**SCC=Cc1cccc(-c2ccccc2)c1**

| ion formed | atom | proton affinity (kcal/mol) |
| --- | --- | --- |
| [SH2+]CC=Cc1cccc(-c2ccccc2)c1 | S | 193.5 |

**SCC=Cc1cccc(Cc2ccccc2)c1**

| ion formed | atom | proton affinity (kcal/mol) |
| --- | --- | --- |
| [SH2+]CC=Cc1cccc(Cc2ccccc2)c1 | S | 205.8 |